**Calculated conformers (isolated molecules, atoms numbered as in the SMILES, hydrogens last, ±0.4 kJ/mol)**

CCO[C@H]1CCCCC[C@H]1F

| conformer | shape | ΔE (kJ/mol) |
| --- | --- | --- |
| 1 | C1-C2-O3-C4 -176°; C2-O3-C4-C5 159° | 0.0 |
| 2 | C1-C2-O3-C4 -176°; C2-O3-C4-C5 87° | 3.1 |
| 3 | C1-C2-O3-C4 180°; C2-O3-C4-C5 82° | 5.5 |
| 4 | C1-C2-O3-C4 -81°; C2-O3-C4-C5 154° | 6.1 |
| 5 | C1-C2-O3-C4 -168°; C2-O3-C4-C5 174° | 6.8 |

CCO[C@H]1CCCCC[C@@H]1F

| conformer | shape | ΔE (kJ/mol) |
| --- | --- | --- |
| 1 | C1-C2-O3-C4 -172°; C2-O3-C4-C5 165° | 0.0 |
| 2 | C1-C2-O3-C4 -176°; C2-O3-C4-C5 85° | 0.1 |
| 3 | C1-C2-O3-C4 84°; C2-O3-C4-C5 89° | 3.7 |
| 4 | C1-C2-O3-C4 -174°; C2-O3-C4-C5 94° | 4.1 |
| 5 | C1-C2-O3-C4 175°; C2-O3-C4-C5 71° | 4.7 |